Proton affinities (calculated, isolated molecules, 298.15 K, from a machine-learned potential, ±2 kJ/mol):

Nc1ccc(C(=O)O)s1

ion formed: atom | proton affinity (kJ/mol)
- Nc1ccc(C(O)=[OH+])s1: O | 880.5
- [NH3+]c1ccc(C(=O)O)s1: N | 837.0

CCC(C)CCOC(C)=O

- CCC(C)CCOC(C)=[OH+]: O | 841.3
- CCC(C)CC[OH+]C(C)=O: O | 770.0

CCC(=O)C=O

- CCC(=[OH+])C=O: O | 770.2
- CCC(=O)C=[OH+]: O | 749.2

O=[N+]([O-])OCCCO

- O=[N+]([O-])OCCC[OH2+]: O | 797.4

CSC1=CC1c1ccncc1

- CSC1=CC1c1cc[nH+]cc1: N | 972.8
- C[SH+]C1=CC1c1ccncc1: S | 784.6

COCC(NC=O)C(=O)O

- COCC(NC=[OH+])C(=O)O: O | 904.5

O=C(O)C(=O)C1CC1

- O=C(O)C(=[OH+])C1CC1: O | 815.5
- O=C(C(O)=[OH+])C1CC1: O | 788.1
- O=C([OH2+])C(=O)C1CC1: O | 716.2